**Calculated proton affinities (gas phase, 298.15 K, machine-learned potential, ±1.9 kJ/mol)**

**COc1nscc1F**

{"ion_formed": "COc1[nH+]scc1F", "atom": "N", "proton_affinity_kj_per_mol": 863.9}
{"ion_formed": "C[OH+]c1nscc1F", "atom": "O", "proton_affinity_kj_per_mol": 733.1}

**C=CC1CN(NC(C)=O)CCO1**

{"ion_formed": "C=CC1C[NH+](NC(C)=O)CCO1", "atom": "N", "proton_affinity_kj_per_mol": 928.3}
{"ion_formed": "C=CC1CN(NC(C)=[OH+])CCO1", "atom": "O", "proton_affinity_kj_per_mol": 914.6}

**C#CCC1C=N1**

{"ion_formed": "C#CCC1C=[NH+]1", "atom": "N", "proton_affinity_kj_per_mol": 827.6}